**Conformers (calculated, isolated molecules, atoms numbered as in the SMILES, hydrogens last, ±0.004 eV)**

C[Si](C)(C)[C@@H](CC(=O)Nc1c[nH]cn1)O[C@H]1CS[C@@H]1N

conformer: shape | ΔE (eV)
1: C1-Si2-C5-C6 171°; Si2-C5-C6-C7 -177°; C5-C6-C7-O8 53°; C6-C7-N9-C10 178°; C7-N9-C10-C11 2° | 0.000
2: C1-Si2-C5-C6 179°; Si2-C5-C6-C7 -177°; C5-C6-C7-O8 60°; C6-C7-N9-C10 176°; C7-N9-C10-C11 2° | 0.000
3: C1-Si2-C5-C6 63°; Si2-C5-C6-C7 -177°; C5-C6-C7-O8 69°; C6-C7-N9-C10 173°; C7-N9-C10-C11 6° | 0.001
4: C1-Si2-C5-C6 172°; Si2-C5-C6-C7 55°; C5-C6-C7-O8 -123°; C6-C7-N9-C10 -173°; C7-N9-C10-C11 -9°; hydrogen bond N9-H···O15 2.04 Å | 0.084
5: C1-Si2-C5-C6 179°; Si2-C5-C6-C7 -175°; C5-C6-C7-O8 52°; C6-C7-N9-C10 178°; C7-N9-C10-C11 4° | 0.092

C[Si](C)(C)[C@@H](CC(=O)Nc1c[nH]cn1)O[C@H]1CS[C@H]1N

1: C1-Si2-C5-C6 49°; Si2-C5-C6-C7 58°; C5-C6-C7-O8 -107°; C6-C7-N9-C10 -168°; C7-N9-C10-C11 -16°; hydrogen bond N9-H···N20 2.16 Å; hydrogen bond N9-H···O15 2.28 Å | 0.000
2: C1-Si2-C5-C6 -171°; Si2-C5-C6-C7 -171°; C5-C6-C7-O8 117°; C6-C7-N9-C10 169°; C7-N9-C10-C11 16°; hydrogen bond N9-H···O15 2.02 Å; hydrogen bond N20-H···N14 2.28 Å | 0.007
3: C1-Si2-C5-C6 50°; Si2-C5-C6-C7 -165°; C5-C6-C7-O8 119°; C6-C7-N9-C10 176°; C7-N9-C10-C11 6°; hydrogen bond N9-H···O15 2.12 Å | 0.052
4: C1-Si2-C5-C6 -70°; Si2-C5-C6-C7 -172°; C5-C6-C7-O8 38°; C6-C7-N9-C10 180°; C7-N9-C10-C11 0° | 0.079
5: C1-Si2-C5-C6 175°; Si2-C5-C6-C7 -176°; C5-C6-C7-O8 54°; C6-C7-N9-C10 178°; C7-N9-C10-C11 3° | 0.100